# Molecules in contact (computed, gas phase, best geometry found, against the relaxed molecules far apart, from a machine-learned potential, ±0.1 kcal/mol)

{"pair": "Brc1ccn[nH]1 with acetamide (CC(N)=O)", "energy_gained_on_contact_kcal_per_mol": 15.2, "closest_contact": "H···O 1.77 Å"}
{"pair": "carbon dioxide (O=C=O) with indole (c1ccc2[nH]ccc2c1)", "energy_gained_on_contact_kcal_per_mol": 3.6, "closest_contact": "C···C 3.16 Å"}
{"pair": "O=C/C=C/O with OC=O", "energy_gained_on_contact_kcal_per_mol": 9.4, "closest_contact": "O···H 1.75 Å"}
{"pair": "CO/C=C/CS with bromomethane (CBr)", "energy_gained_on_contact_kcal_per_mol": 3.3, "closest_contact": "H···H 2.71 Å"}
{"pair": "C=C(C)[P@@H]CN with methylamine (CN)", "energy_gained_on_contact_kcal_per_mol": 5.1, "closest_contact": "N···H 2.30 Å"}
{"pair": "OCBr with acetamide (CC(N)=O)", "energy_gained_on_contact_kcal_per_mol": 13.7, "closest_contact": "H···O 1.71 Å"}